Isomers of C11H15NO3, computed (gas phase, 298.15 K, machine-learned potential, ±0.011 eV):

isomer                              ΔH relative to the lowest isomer listed (eV)
CO[C@@](O)(Cc1ccc(N)cc1)[C@@H]1CO1  0.000
CO[C@@](O)(Cc1ccc(N)cc1)[C@H]1CO1   0.052